# Calculated reaction thermochemistry (gas phase, 298.15 K, ±0.5 to 1.1 kcal/mol)

| reaction | type | ΔH (kcal/mol) | ΔG (kcal/mol) |
| --- | --- | --- | --- |
| O=C(Oc1ocnc1CSc1ccccn1)c1ncco1 + ClCl = O=C(Oc1ocnc1CSc1cc(Cl)ccn1)c1ncco1 + Cl | chlorination of the aromatic ring | -29.4 | -28.6 |
| O=C(Oc1ocnc1CSc1ccccn1)c1ncco1 + ClCl = O=C(Oc1ocnc1CSc1ccc(Cl)cn1)c1ncco1 + Cl | chlorination of the aromatic ring | -28.9 | -28.1 |
| FC(F)c1n[nH]nc1S + C = Cc1n[nH]nc1S + FCF | exchange of groups with methane | 2.6 | 0.4 |
| FC(F)c1n[nH]nc1S + ClCl = FC(F)(Cl)c1n[nH]nc1S + Cl | chlorination of a saturated carbon | -26.8 | -25.9 |
| C=CC(C)CC(C)(C)C + BrBr = CC(CC(C)(C)C)C(Br)CBr | addition of bromine to the C=C bond | -28.7 | -16.7 |
| C=CC(C)CC(C)(C)C + Cl = CC(CCCl)CC(C)(C)C | addition of hydrogen chloride to the C=C bond | -14.7 | -3.7 |
| O=C(Cc1cccs1)NO + O[N+](=O)[O-] = O=C(Cc1sccc1[N+](=O)[O-])NO + O | nitration of the aromatic ring with nitric acid | -29.7 | -27.4 |
| O=C(Cc1cccs1)NO + O = NO + O=C(O)Cc1cccs1 | hydrolysis of the C(=O)-N bond | 4.7 | 3.2 |
| CC(=O)Oc1ccc2cccc(C(N)=O)c2c1 + ClCl = CC(=O)Oc1ccc2cccc(C(N)=O)c2c1Cl + Cl | chlorination of the aromatic ring | -22.4 | -21.5 |
| CC(=O)Oc1ccc2cccc(C(N)=O)c2c1 + O = CC(=O)O + NC(=O)c1cccc2ccc(O)cc12 | hydrolysis of the C(=O)-O bond | -3.0 | -4.2 |
| CC#CCC(=O)NC + ClCl = CC#CC(Cl)C(=O)NC + Cl | chlorination of a saturated carbon | -23.5 | -22.9 |
| CC#CCC(=O)NC + [H][H] = CC=CCC(=O)NC | hydrogenation of the C#C bond to C=C | -37.0 | -27.5 |
| NC(O)C(=O)NC[N+](=O)[O-] + 3 [H][H] = NCNC(=O)C(N)O + 2 O | reduction of the nitro group with hydrogen | -106.7 | -103.3 |
| NC(O)C(=O)NC[N+](=O)[O-] = NC(=O)C(=O)NC[N+](=O)[O-] + [H][H] | loss of hydrogen from the alcohol | 3.0 | -6.0 |
| FC(F)(F)C1CN(Cl)CCO1 + ClCl = FC(F)(F)C1CN(Cl)C(Cl)CO1 + Cl | chlorination of a saturated carbon | -29.3 | -28.8 |
| FC(F)(F)C1CN(Cl)CCO1 + C = CC1CN(Cl)CCO1 + FC(F)F | exchange of groups with methane | 2.0 | 0.2 |